Calculated positions (Å) and forces (kJ/mol/Å, ±0.9), distorted molecules. Atoms in the order of the SMILES, hydrogens last

COC(=O)CC(=N)OCCO:

Energy above the relaxed shape: 48.4 kJ/mol

C1: at (1.458, 4.042, 0.698); force (-2.9, -0.2, 2.4)
O2: at (0.891, 2.820, 1.196); force (-0.3, 0.1, 0.4)
C3: at (0.993, 1.781, 0.362); force (0.2, -1.3, -2.6)
O4: at (1.501, 1.852, -0.729); force (0.4, 2.0, 0.9)
C5: at (0.421, 0.545, 1.004); force (-1.1, 0.8, 2.4)
C6: at (0.068, -0.592, 0.080); force (8.0, 10.9, -10.9)
N7: at (0.328, -0.727, -1.151); force (15.9, 11.9, 13.0)
O8: at (-0.600, -1.515, 0.788); force (-6.6, -11.5, 1.5)
C9: at (-0.864, -2.786, 0.161); force (-8.1, -4.3, 14.8)
C10: at (-1.958, -2.759, -0.894); force (97.6, 82.5, -57.8)
O11: at (-1.409, -2.481, -2.198); force (-676.9, -651.2, -11.2)
H12: at (0.963, 4.336, -0.222); force (-0.1, 0.6, -0.9)
H13: at (2.519, 3.914, 0.511); force (2.5, -0.3, -0.8)
H14: at (1.289, 4.774, 1.478); force (0.3, -0.2, -0.6)
H15: at (1.154, 0.183, 1.727); force (0.1, -0.2, 0.6)
H16: at (-0.457, 0.818, 1.586); force (-0.5, 0.2, 0.9)
H17: at (0.858, 0.075, -1.482); force (0.0, 0.0, 3.1)
H18: at (-1.169, -3.411, 0.997); force (2.1, -0.1, 1.6)
H19: at (0.060, -3.172, -0.271); force (-3.9, 1.4, 0.2)
H20: at (-2.698, -2.004, -0.605); force (0.8, -4.1, -7.2)
H21: at (-2.457, -3.729, -0.883); force (16.0, 4.5, -43.4)
H22: at (-0.805, -1.880, -2.143); force (556.5, 558.5, 93.5)

COC(=O)[C@H]1CCC[C@H]1C(=O)OO:

Energy above the relaxed shape: 492.7 kJ/mol

C1: at (3.266, -0.214, 1.023); force (60.2, 148.7, 71.5)
O2: at (1.967, 0.290, 1.352); force (54.5, -197.7, -195.3)
C3: at (1.147, -0.167, 0.318); force (-602.5, 840.5, 1238.2)
O4: at (1.236, -0.667, -0.648); force (258.8, -538.5, -918.3)
C5: at (-0.374, 0.588, 0.874); force (154.0, -352.7, -594.9)
C6: at (-0.380, 1.985, 0.395); force (-278.3, -80.9, -59.7)
C7: at (-0.555, 1.841, -1.212); force (-336.2, 235.4, 588.7)
C8: at (-1.387, 0.649, -1.299); force (-368.9, -151.0, -548.8)
C9: at (-1.516, -0.203, -0.022); force (311.3, 360.5, -67.9)
C10: at (-1.242, -1.583, -0.299); force (-194.5, -578.4, 41.8)
O11: at (-1.675, -2.338, -1.198); force (138.1, 210.7, 94.5)
O12: at (-0.853, -2.297, 0.862); force (64.8, 770.7, -0.1)
O13: at (-0.946, -3.564, 0.779); force (-90.6, -623.2, -371.6)
H14: at (3.286, -1.260, 0.954); force (-22.9, -134.7, -71.0)
H15: at (3.594, 0.347, 0.177); force (40.5, -29.3, -92.0)
H16: at (3.959, 0.008, 1.793); force (31.3, 52.1, 104.9)
H17: at (-0.571, 0.368, 1.811); force (-26.2, -59.9, 452.6)
H18: at (0.448, 2.489, 0.737); force (185.9, 130.3, 46.8)
H19: at (-1.280, 2.396, 0.935); force (60.7, 31.3, -102.7)
H20: at (-1.052, 2.751, -1.446); force (-67.3, 58.0, -68.0)
H21: at (0.341, 1.943, -1.591); force (438.7, -59.4, -225.4)
H22: at (-2.566, 0.983, -1.801); force (322.5, -98.4, 168.6)
H23: at (-0.960, 0.080, -2.227); force (-96.0, 22.0, 180.2)
H24: at (-2.488, -0.127, 0.397); force (-76.6, 3.2, 51.8)
H25: at (-1.188, -3.697, -0.281); force (38.7, 40.8, 276.0)